## Calculated geometry (gas phase, Å, at the energy minimum)

### C/C(=C\P(C)C)CF, C6H12FP

20
C/C(=C\P(C)C)CF
C -1.493 -1.289 1.005
C -1.081 -0.781 -0.342
C -0.265 0.264 -0.541
P 0.449 1.292 0.779
C 1.301 2.530 -0.276
C 1.896 0.248 1.236
C -1.645 -1.522 -1.512
F -1.271 -2.864 -1.455
H -1.189 -0.611 1.801
H -2.577 -1.412 1.049
H -1.052 -2.269 1.190
H -0.019 0.532 -1.566
H 1.921 3.169 0.351
H 1.929 2.059 -1.033
H 0.560 3.160 -0.767
H 2.476 -0.052 0.363
H 2.535 0.808 1.918
H 1.546 -0.644 1.752
H -1.283 -1.116 -2.454
H -2.737 -1.502 -1.497

Rotational constants (GHz): 3.185, 0.797, 0.747

### CC(=O)OCS(=O)(=O)NCN(C)C, C6H14N2O4S

27
CC(=O)OCS(=O)(=O)NCN(C)C
C 3.317 0.451 -2.499
C 2.105 0.363 -1.631
O 1.541 -0.653 -1.306
O 1.711 1.582 -1.219
C 0.630 1.609 -0.306
S 1.073 0.950 1.325
O 2.494 0.838 1.341
O 0.359 1.756 2.262
N 0.473 -0.557 1.459
C -0.945 -0.734 1.708
N -1.793 -0.409 0.575
C -3.165 -0.224 1.021
C -1.725 -1.446 -0.445
H 3.472 -0.495 -3.003
H 4.171 0.670 -1.860
H 3.217 1.262 -3.214
H -0.240 1.060 -0.657
H 0.399 2.656 -0.139
H 0.901 -1.180 0.787
H -1.078 -1.777 2.028
H -1.209 -0.082 2.536
H -3.207 0.583 1.749
H -3.787 0.044 0.169
H -3.585 -1.133 1.478
H -2.349 -1.162 -1.291
H -2.077 -2.417 -0.065
H -0.703 -1.556 -0.803

Rotational constants (GHz): 1.052, 0.535, 0.422

### FC(F)(F)c1ccc(C=C=CC2CCC2)cc1, C14H13F3

30
FC(F)(F)c1ccc(C=C=CC2CCC2)cc1
F 0.565 -3.857 -3.398
C 0.771 -2.698 -4.040
F -0.222 -2.579 -4.935
F 1.907 -2.824 -4.730
C 0.803 -1.539 -3.092
C -0.247 -1.385 -2.186
C -0.251 -0.314 -1.311
C 0.791 0.622 -1.325
C 0.817 1.763 -0.397
C -0.113 2.008 0.498
C -1.038 2.202 1.401
C -1.007 1.593 2.768
C -2.016 0.458 3.089
C -0.909 -0.210 3.933
C 0.129 0.623 3.149
C 1.831 0.455 -2.238
C 1.840 -0.620 -3.120
H -1.053 -2.105 -2.168
H -1.063 -0.191 -0.608
H 1.668 2.431 -0.469
H -1.893 2.823 1.149
H -1.100 2.379 3.521
H -2.949 0.728 3.578
H -2.231 -0.121 2.191
H -0.963 0.103 4.974
H -0.826 -1.293 3.890
H 0.484 0.088 2.268
H 0.982 1.028 3.688
H 2.641 1.171 -2.258
H 2.652 -0.742 -3.822

Rotational constants (GHz): 1.029, 0.178, 0.165

### CN(c1nnco1)[C@@H]1Cc2ccccc2CCN1, C13H16N4O

34
CN(c1nnco1)[C@@H]1Cc2ccccc2CCN1
C 3.005 0.453 -0.522
N 1.700 0.938 -0.967
C 1.593 1.366 -2.252
N 0.562 1.289 -3.039
N 0.933 1.969 -4.212
C 2.138 2.358 -4.030
O 2.644 2.017 -2.809
C 0.512 0.243 -0.468
C 0.568 0.173 1.059
C -0.777 -0.021 1.705
C -1.305 0.977 2.521
C -2.545 0.826 3.132
C -3.271 -0.339 2.927
C -2.750 -1.340 2.113
C -1.509 -1.197 1.498
C -0.981 -2.273 0.589
C -0.800 -1.808 -0.854
N 0.451 -1.082 -1.077
H 3.104 0.615 0.547
H 3.781 1.018 -1.025
H 3.125 -0.610 -0.737
H 2.777 2.896 -4.704
H -0.341 0.865 -0.762
H 0.994 1.110 1.418
H 1.245 -0.636 1.345
H -0.735 1.884 2.681
H -2.938 1.612 3.761
H -4.237 -0.469 3.394
H -3.316 -2.248 1.951
H -0.021 -2.650 0.950
H -1.681 -3.109 0.599
H -1.677 -1.215 -1.148
H -0.764 -2.682 -1.504
H 0.517 -0.930 -2.079

Rotational constants (GHz): 0.975, 0.223, 0.215

### Oc1cccc(N(CF)CBr)c1, C8H9BrFNO

21
Oc1cccc(N(CF)CBr)c1
O -3.159 -1.246 -0.680
C -2.095 -0.852 0.075
C -2.124 -0.855 1.464
C -0.999 -0.428 2.158
C 0.143 -0.012 1.491
C 0.155 -0.007 0.092
N 1.315 0.410 -0.589
C 2.186 1.353 0.004
F 3.204 0.728 0.722
C 1.530 0.069 -1.927
Br 0.705 1.345 -3.247
C -0.968 -0.425 -0.618
H -3.886 -1.475 -0.098
H -3.007 -1.192 1.992
H -1.005 -0.440 3.239
H 1.027 0.264 2.046
H 2.663 1.949 -0.771
H 1.648 1.986 0.704
H 2.581 0.106 -2.180
H 1.092 -0.888 -2.180
H -1.008 -0.389 -1.696

Rotational constants (GHz): 0.831, 0.455, 0.305

### C1CSS[C@@H]2CSCC[C@H]2C1, C8H14S3

25
C1CSS[C@@H]2CSCC[C@H]2C1
C -0.152 2.370 -0.103
C 0.915 2.970 0.798
S 2.172 1.779 1.363
S 2.337 0.478 -0.181
C 0.990 -0.717 0.167
C 1.392 -1.991 -0.571
S 0.312 -3.384 -0.194
C -1.234 -2.595 -0.681
C -1.461 -1.284 0.050
C -0.398 -0.216 -0.240
C -0.821 1.096 0.435
H -0.907 3.144 -0.257
H 0.285 2.169 -1.081
H 1.410 3.803 0.301
H 0.473 3.338 1.726
H 1.019 -0.897 1.244
H 2.395 -2.296 -0.275
H 1.397 -1.818 -1.650
H -2.022 -3.312 -0.453
H -1.227 -2.437 -1.762
H -1.501 -1.472 1.126
H -2.435 -0.883 -0.245
H -0.379 -0.047 -1.324
H -1.899 1.189 0.291
H -0.663 1.013 1.514

Rotational constants (GHz): 1.441, 0.484, 0.393